Electron affinities of radicals, computed (isolated molecules, 298.15 K, from a machine-learned potential, ±0.02 eV)

| radical | anion | electron affinity (eV) |
| --- | --- | --- |
| CC(=O)OC1CCCC(C[NH])C1 | CC(=O)OC1CCCC(C[NH-])C1 | 0.960 |
| [CH2]C(=O)OC1CCCC(CN)C1 | [CH2-]C(=O)OC1CCCC(CN)C1 | 1.927 |